# Vibrations, computed (isolated molecules, harmonic)

## CC(=O)N[C@H]1COC(=O)[C@H]1c1ccncc1, C11H12N2O3

Frequencies (harmonic, cm-1): 28, 35, 49, 62, 80, 113, 136, 188, 203, 228, 285, 311, 382, 391, 434, 441, 499, 536, 597, 627, 629, 660, 677, 730, 759, 784, 820, 857, 889, 904, 944, 978, 985, 1004, 1006, 1010, 1016, 1044, 1061, 1095, 1099, 1112, 1157, 1201, 1214, 1243, 1244, 1246, 1272, 1294, 1305, 1346, 1377, 1394, 1401, 1410, 1446, 1478, 1495, 1522, 1533, 1537, 1607, 1647, 1748, 1846, 3043, 3058, 3069, 3088, 3138, 3160, 3173, 3178, 3178, 3190, 3212, 3617
Zero-point energy: 585 kJ/mol
Entropy at 298.15 K (vibrations below 60 cm^-1 counted as 60): 507.1 J/(mol K)
Rotational constants (GHz): 0.694, 0.439, 0.322

## CC(=O)N[C@H]1COC(=O)[C@@H]1c1ccncc1, C11H12N2O3

Frequencies (harmonic, cm-1): 30, 33, 46, 66, 93, 98, 132, 177, 227, 246, 274, 332, 382, 385, 409, 436, 488, 528, 582, 605, 635, 654, 678, 714, 731, 758, 820, 861, 886, 905, 936, 958, 981, 1004, 1009, 1015, 1060, 1073, 1093, 1096, 1109, 1117, 1153, 1187, 1216, 1229, 1244, 1266, 1268, 1298, 1323, 1355, 1377, 1394, 1408, 1436, 1449, 1478, 1496, 1529, 1534, 1556, 1611, 1650, 1747, 1855, 3058, 3061, 3075, 3090, 3138, 3153, 3160, 3170, 3176, 3187, 3197, 3663
Zero-point energy: 585 kJ/mol
Entropy at 298.15 K (vibrations below 60 cm^-1 counted as 60): 506.7 J/(mol K)
Rotational constants (GHz): 0.685, 0.459, 0.310

## CC(=O)O[C@H]1C(=O)OC[C@@H]1C(C)(C)C, C10H16O4

Frequencies (harmonic, cm-1): 30, 44, 55, 73, 93, 148, 163, 196, 235, 261, 270, 272, 292, 309, 325, 363, 370, 420, 449, 517, 563, 576, 603, 635, 677, 717, 795, 901, 907, 946, 952, 954, 963, 996, 1017, 1031, 1051, 1070, 1073, 1104, 1119, 1167, 1208, 1222, 1242, 1264, 1273, 1285, 1309, 1330, 1367, 1380, 1405, 1409, 1412, 1427, 1436, 1480, 1486, 1488, 1492, 1496, 1515, 1519, 1527, 1533, 1806, 1864, 3025, 3028, 3031, 3036, 3066, 3071, 3089, 3101, 3104, 3106, 3110, 3116, 3121, 3142, 3145, 3184
Zero-point energy: 666 kJ/mol
Entropy at 298.15 K (vibrations below 60 cm^-1 counted as 60): 509.3 J/(mol K)
Rotational constants (GHz): 0.830, 0.624, 0.417

## CC(=O)O[C@H]1C(=O)OC[C@@H]1Cc1ccccc1, C13H14O4

Frequencies (harmonic, cm-1): 11, 40, 48, 66, 75, 92, 96, 162, 178, 193, 236, 292, 339, 365, 376, 414, 463, 500, 551, 555, 599, 626, 629, 638, 680, 716, 720, 771, 811, 865, 881, 912, 921, 938, 953, 992, 1009, 1017, 1020, 1036, 1052, 1061, 1072, 1074, 1114, 1124, 1161, 1174, 1203, 1210, 1226, 1239, 1252, 1261, 1273, 1326, 1344, 1353, 1368, 1383, 1387, 1412, 1434, 1480, 1487, 1489, 1492, 1533, 1535, 1632, 1654, 1810, 1864, 3037, 3049, 3067, 3073, 3082, 3085, 3140, 3144, 3164, 3180, 3185, 3189, 3198, 3210
Zero-point energy: 658 kJ/mol
Entropy at 298.15 K (vibrations below 60 cm^-1 counted as 60): 528.6 J/(mol K)
Rotational constants (GHz): 0.687, 0.345, 0.273

## CC(=O)O[C@H]1C(=O)OC[C@H]1c1ccc(N)cc1, C12H13NO4

Frequencies (harmonic, cm-1): 32, 46, 60, 72, 87, 101, 139, 157, 183, 211, 257, 284, 296, 339, 383, 402, 417, 456, 515, 528, 559, 600, 620, 630, 648, 675, 714, 721, 750, 809, 835, 844, 852, 887, 921, 958, 979, 990, 1011, 1022, 1034, 1069, 1073, 1082, 1103, 1148, 1151, 1187, 1207, 1227, 1233, 1255, 1281, 1298, 1310, 1332, 1361, 1371, 1394, 1408, 1417, 1477, 1480, 1486, 1528, 1562, 1632, 1658, 1676, 1798, 1866, 3059, 3064, 3067, 3114, 3140, 3141, 3169, 3170, 3183, 3184, 3186, 3568, 3671
Zero-point energy: 627 kJ/mol
Entropy at 298.15 K (vibrations below 60 cm^-1 counted as 60): 526.4 J/(mol K)
Rotational constants (GHz): 0.650, 0.390, 0.304

## CC(=O)O[C@H]1C(=O)OC[C@H]1c1cccs1, C10H10O4S

Frequencies (harmonic, cm-1): 38, 47, 60, 72, 94, 110, 132, 164, 207, 258, 271, 321, 382, 458, 509, 551, 564, 589, 604, 640, 653, 680, 714, 729, 761, 807, 851, 866, 884, 918, 919, 964, 1010, 1022, 1045, 1066, 1073, 1086, 1101, 1147, 1182, 1217, 1229, 1243, 1265, 1281, 1307, 1347, 1372, 1406, 1413, 1416, 1480, 1483, 1486, 1527, 1577, 1800, 1871, 3061, 3065, 3066, 3119, 3142, 3147, 3184, 3207, 3225, 3255
Zero-point energy: 495 kJ/mol
Entropy at 298.15 K (vibrations below 60 cm^-1 counted as 60): 497.3 J/(mol K)
Rotational constants (GHz): 0.647, 0.599, 0.405